# Reaction enthalpies from bond strengths (calculated, gas phase, 298.15 K, bond dissociation enthalpies in kJ/mol, ±1.8 kJ/mol)

CN=CP(C)C + C → CC=NC + CPC: ΔH 21 kJ/mol
  broken: C-P in CN=CP(C)C 297, C-H in C 438
  formed: C-C in CC=NC 379, P-H in CPC 335